Distorted molecules: calculated positions (nm) and forces (kJ/mol/nm, ±9); atoms in the order of the SMILES, hydrogens last

FC(F)(F)/C=C\Br:

Energy above the relaxed shape: 25.6 kJ/mol

atom x y z Fx Fy Fz
F1 -0.0397 -0.0210 -0.2096 220 570 288
C2 -0.0276 0.0520 -0.0978 632 1626 -663
F3 0.0408 0.1770 -0.1359 -1543 -2809 837
F4 -0.1499 0.0840 -0.0576 587 205 -230
C5 0.0540 -0.0220 0.0030 181 390 -237
C6 0.0217 -0.0615 0.1256 -95 40 43
Br7 -0.1406 -0.0376 0.2158 30 5 -14
H8 0.1535 -0.0452 -0.0325 -10 -1 0
H9 0.0938 -0.1144 0.1857 0 -27 -23

C=CCC(=O)C(=O)C(N)=O:

Energy above the relaxed shape: 337.6 kJ/mol

atom x y z Fx Fy Fz
C1 0.0499 0.2136 0.0265 -1603 -2395 1989
C2 -0.0285 0.1394 0.1081 3994 71 -376
C3 0.0185 0.0178 0.1806 3460 -2524 -10261
C4 -0.0605 -0.1054 0.1138 909 623 5247
O5 -0.1113 -0.1921 0.1863 801 1213 -2206
C6 -0.0790 -0.0903 -0.0283 -4775 -2048 -6551
O7 -0.2005 -0.1029 -0.0762 4504 862 1921
C8 0.0365 -0.0975 -0.1425 5645 -31 9938
N9 0.0066 -0.0933 -0.2626 4595 -72 -2816
O10 0.1570 -0.1085 -0.0918 -3931 262 -1993
H11 0.0147 0.3019 -0.0061 -1067 2788 -1150
H12 0.1470 0.1889 0.0054 2007 -879 -727
H13 -0.1058 0.1864 0.1522 -3131 1205 777
H14 0.0066 0.0175 0.2736 -953 -92 7446
H15 0.1412 -0.0084 0.1458 -3394 789 1110
H16 -0.0813 -0.0909 -0.2789 -7032 205 -2108
H17 0.0782 -0.1071 -0.3310 -28 25 -238

C=CCC[C@H](C=O)c1ccc(N)cc1:

Energy above the relaxed shape: 36.5 kJ/mol

atom x y z Fx Fy Fz
C1 0.2575 0.2029 0.0815 21 -21 -22
C2 0.2983 0.0823 0.0419 -21 27 3
C3 0.2360 0.0036 -0.0692 20 -21 19
C4 0.1826 -0.1318 -0.0223 -19 25 -45
C5 0.0694 -0.1185 0.0791 -33 167 49
C6 0.0245 -0.2531 0.1313 -33 -34 10
O7 0.0657 -0.3595 0.0919 -1 38 9
C8 -0.0519 -0.0462 0.0250 51 -1837 -1352
C9 -0.1001 0.0705 0.0705 3277 2575 4919
C10 -0.2059 0.1410 0.0282 -1823 416 -1345
C11 -0.2781 0.0868 -0.0782 -356 188 -191
N12 -0.3862 0.1556 -0.1334 -23 -71 -36
C13 -0.2360 -0.0349 -0.1324 -4 -44 -33
C14 -0.1248 -0.1001 -0.0812 26 -377 -254
H15 0.1746 0.2524 0.0327 -8 2 5
H16 0.3065 0.2552 0.1624 -3 1 5
H17 0.3817 0.0354 0.0932 5 -8 2
H18 0.1557 0.0618 -0.1146 -15 10 -3
H19 0.3109 -0.0140 -0.1469 -4 -3 1
H20 0.2632 -0.1903 0.0223 -5 -4 10
H21 0.1473 -0.1892 -0.1081 2 8 13
H22 0.1045 -0.0622 0.1662 -4 20 16
H23 -0.0534 -0.2484 0.2096 7 -2 -9
H24 -0.0397 0.1187 0.1610 -1206 -964 -1801
H25 -0.2368 0.2355 0.0711 172 -95 84
H26 -0.4525 0.0970 -0.1813 3 15 -10
H27 -0.4323 0.2183 -0.0696 1 10 5
H28 -0.2909 -0.0784 -0.2149 4 2 3
H29 -0.0948 -0.1948 -0.1244 -33 -22 -51

COC(C)(OC)C(F)(F)F:

Energy above the relaxed shape: 21.0 kJ/mol

atom x y z Fx Fy Fz
C1 0.1456 0.1156 0.1027 1400 2305 -1305
O2 0.0563 0.0123 0.1087 -1119 -1266 671
C3 -0.0391 -0.0004 0.0078 162 -313 94
C4 -0.1232 -0.1216 0.0448 359 -96 -2125
O5 0.0220 -0.0071 -0.1169 -351 -141 -370
C6 0.0996 -0.1238 -0.1399 328 -100 571
C7 -0.1305 0.1219 -0.0006 -83 543 -934
F8 -0.1808 0.1553 0.1169 93 58 444
F9 -0.0655 0.2286 -0.0504 -314 -246 217
F10 -0.2351 0.0974 -0.0815 276 47 42
H11 0.2296 0.0924 0.1676 -66 -140 22
H12 0.1029 0.2136 0.1368 220 -771 -291
H13 0.1857 0.1300 -0.0035 -477 -116 1322
H14 -0.1883 -0.1469 -0.0417 370 178 605
H15 -0.1833 -0.0975 0.1277 -550 -27 1121
H16 -0.0550 -0.2039 0.0607 -77 -171 405
H17 0.1689 -0.1393 -0.0543 -322 -39 -601
H18 0.0392 -0.2144 -0.1556 19 342 117
H19 0.1550 -0.1031 -0.2306 132 -45 -7